A distorted molecule, computed positions (Å) and forces (kcal/mol/Å, ±0.2). Atoms in the order of the SMILES, hydrogens last

C=C/C=C/C=C\C(=O)OC

Energy above the relaxed shape: 90.4 kcal/mol

20
positions, forces
C -1.742 4.153 -1.048 -0.1 0.5 -0.1
C -1.559 2.849 -0.797 0.1 -1.4 0.3
C -0.277 2.279 -0.446 1.5 5.5 -0.6
C -0.087 0.969 -0.190 4.3 -7.8 2.0
C 1.220 0.460 0.157 -19.1 14.2 -6.1
C 1.561 -0.812 0.441 131.0 93.1 10.2
C 0.985 -1.958 0.524 -397.0 -10.7 -78.7
O -0.555 -1.934 0.208 137.7 10.4 26.0
O 1.287 -3.080 0.786 122.4 -138.6 49.4
C 0.466 -4.251 0.826 -12.4 3.0 -3.2
H -2.713 4.547 -1.307 0.5 -0.3 0.2
H -0.916 4.850 -0.998 0.3 0.3 0.0
H -2.400 2.167 -0.852 0.2 -0.3 0.1
H 0.567 2.960 -0.391 0.1 1.0 -0.1
H -0.911 0.272 -0.239 1.5 -4.4 1.1
H 2.015 1.197 0.192 0.3 -2.2 0.3
H 2.585 -1.049 0.688 23.8 24.0 0.6
H -0.321 -4.134 1.565 0.9 4.8 -1.7
H 0.017 -4.432 -0.146 0.7 5.2 0.4
H 1.132 -5.062 1.099 3.2 3.7 0.0